## Reaction enthalpies from bond strengths, computed (gas phase, 298.15 K, bond dissociation enthalpies in kcal/mol, machine-learned potential, ±0.6 kcal/mol)

CC(=O)CC=NCc1ccc(C(F)(F)F)cc1 + hydrogen sulfide, S -> CC(=O)CC=NCS + trifluoromethylbenzene, FC(F)(F)c1ccccc1: ΔH 6.6 kcal/mol
  broken: C-C in CC(=O)CC=NCc1ccc(C(F)(F)F)cc1 91.1, S-H in hydrogen sulfide, S 90.9
  formed: C-S in CC(=O)CC=NCS 62.3, C-H in trifluoromethylbenzene, FC(F)(F)c1ccccc1 113.1

CC(C)(C)C1CC(c2ccccc2)CO1 + hydrogen sulfide, S -> CC(C)(C)C1CC(S)CO1 + benzene, c1ccccc1: ΔH 6.4 kcal/mol
  broken: C-C in CC(C)(C)C1CC(c2ccccc2)CO1 101.0, S-H in hydrogen sulfide, S 90.9
  formed: C-S in CC(C)(C)C1CC(S)CO1 72.9, C-H in benzene, c1ccccc1 112.6